Computed positions (Å), relaxed molecules. Atoms in the order of the SMILES, hydrogens last

27
C12H14O
C 2.48 -2.05 3.37
C 1.64 -1.52 2.24
C 0.60 -0.63 2.48
C -0.19 -0.15 1.44
C 0.05 -0.55 0.13
C -0.79 -0.04 -1.00
C -0.15 0.62 -2.19
C -0.95 1.43 -1.22
C -2.27 1.98 -1.63
C -2.46 2.65 -2.92
O -2.92 1.31 -2.72
C 1.10 -1.44 -0.12
C 1.88 -1.91 0.93
H 2.04 -2.95 3.79
H 2.57 -1.32 4.18
H 3.48 -2.30 3.03
H 0.40 -0.29 3.49
H -0.98 0.55 1.65
H -1.67 -0.63 -1.23
H -0.59 0.42 -3.15
H 0.93 0.74 -2.16
H -0.39 2.08 -0.55
H -2.95 2.24 -0.83
H -1.61 2.74 -3.58
H -3.24 3.38 -3.04
H 1.30 -1.75 -1.13
H 2.69 -2.60 0.72

Bonds of each atom but hydrogen, with their lengths:
C1: C2 1.50, H14 1.09, H15 1.09, H16 1.09
C2: C1 1.50, C3 1.39, C13 1.39
C3: C2 1.39, C4 1.39, H17 1.08
C4: C3 1.39, C5 1.39, H18 1.08
C5: C4 1.39, C6 1.50, C12 1.40
C6: C5 1.50, C7 1.50, C8 1.49, H19 1.08
C7: C6 1.50, C8 1.50, H20 1.07, H21 1.09
C8: C6 1.49, C7 1.50, C9 1.49, H22 1.09
C9: C8 1.49, C10 1.47, O11 1.44, H23 1.08
C10: C9 1.47, O11 1.43, H24 1.08, H25 1.08
O11: C9 1.44, C10 1.43
C12: C5 1.40, C13 1.39, H26 1.08
C13: C2 1.39, C12 1.39, H27 1.08

Aromatic bonds: C2:C3, C2:C13, C3:C4, C4:C5, C5:C12, C12:C13

SMILES: Cc1ccc([C@@H]2C[C@H]2[C@H]2CO2)cc1


26
C6H16O3Si
C 1.84 -1.11 -2.04
Si 0.48 -0.87 -0.79
C -1.17 -0.92 -1.67
C 0.58 -2.19 0.53
C 0.76 0.82 0.01
O 0.42 1.81 -0.96
C 0.08 1.11 1.34
O 0.46 2.43 1.70
C -1.43 1.03 1.27
O -1.92 1.54 2.51
H 1.82 -0.31 -2.78
H 1.74 -2.06 -2.57
H 2.82 -1.10 -1.56
H -2.02 -0.91 -0.97
H -1.25 -1.83 -2.27
H -1.27 -0.07 -2.33
H 0.52 -3.19 0.09
H 1.52 -2.13 1.08
H -0.23 -2.10 1.26
H 1.84 0.88 0.22
H 0.56 2.66 -0.52
H 0.43 0.40 2.09
H -0.17 2.73 2.37
H -1.80 1.63 0.43
H -1.75 -0.01 1.13
H -2.86 1.72 2.42

Bonds of each atom but hydrogen, with their lengths:
C1: Si2 1.86, H11 1.09, H12 1.09, H13 1.09
Si2: C1 1.86, C3 1.87, C4 1.87, C5 1.89
C3: Si2 1.87, H14 1.10, H15 1.09, H16 1.08
C4: Si2 1.87, H17 1.09, H18 1.09, H19 1.09
C5: Si2 1.89, O6 1.43, C7 1.52, H20 1.10
O6: C5 1.43, H21 0.97
C7: C5 1.52, O8 1.42, C9 1.51, H22 1.09
O8: C7 1.42, H23 0.97
C9: C7 1.51, O10 1.43, H24 1.10, H25 1.10
O10: C9 1.43, H26 0.96

SMILES: C[Si](C)(C)[C@@H](O)[C@@H](O)CO